Computed bond dissociation enthalpies (isolated molecules, 298.15 K, from a machine-learned potential, ±2 kJ/mol)

c1occ2c1CCNC2

| bond | radicals formed | bond dissociation enthalpy (kJ/mol) |
| --- | --- | --- |
| C-H | [CH]1NCCc2cocc21 + [H] | 339.7 |
| C-H | [CH]1CNCc2cocc21 + [H] | 367.3 |
| C-H | [CH]1Cc2cocc2CN1 + [H] | 388.6 |
| N-H | c1occ2c1CC[N]C2 + [H] | 399.1 |
| C-H | [c]1occ2c1CNCC2 + [H] | 499.2 |
| C-H | [c]1occ2c1CCNC2 + [H] | 499.3 |

c1occ2c1COCN2

| bond | radicals formed | bond dissociation enthalpy (kJ/mol) |
| --- | --- | --- |
| N-H | c1occ2c1COC[N]2 + [H] | 342.4 |
| C-H | [CH]1OCNc2cocc21 + [H] | 355.1 |
| C-H | [CH]1Nc2cocc2CO1 + [H] | 383.7 |
| C-H | [c]1occ2c1COCN2 + [H] | 499.4 |
| C-H | [c]1occ2c1NCOC2 + [H] | 504.6 |

c1onc2c1CCCN2

| bond | radicals formed | bond dissociation enthalpy (kJ/mol) |
| --- | --- | --- |
| C-H | [CH]1CCNc2nocc21 + [H] | 367.3 |
| C-H | [CH]1CCc2conc2N1 + [H] | 382.9 |
| N-H | c1onc2c1CCC[N]2 + [H] | 384.1 |
| C-H | [CH]1CNc2nocc2C1 + [H] | 420.2 |
| C-H | [c]1onc2c1CCCN2 + [H] | 491.9 |

c1onc2c1NC2

| bond | radicals formed | bond dissociation enthalpy (kJ/mol) |
| --- | --- | --- |
| N-H | c1onc2c1[N]C2 + [H] | 365.7 |
| C-H | [CH]1Nc2conc21 + [H] | 396.1 |
| C-H | [c]1onc2c1NC2 + [H] | 497.4 |

c1onc2c1NCN2

| bond | radicals formed | bond dissociation enthalpy (kJ/mol) |
| --- | --- | --- |
| N-H | c1onc2c1[N]CN2 + [H] | 323.7 |
| N-H | c1onc2c1NC[N]2 + [H] | 350.6 |
| C-H | [CH]1Nc2conc2N1 + [H] | 363.6 |
| C-H | [c]1onc2c1NCN2 + [H] | 493.1 |

c1scc2c1CCC2

| bond | radicals formed | bond dissociation enthalpy (kJ/mol) |
| --- | --- | --- |
| C-H | [CH]1CCc2cscc21 + [H] | 366.3 |
| C-H | [CH]1Cc2cscc2C1 + [H] | 407.2 |
| C-H | [c]1scc2c1CCC2 + [H] | 490.5 |

c1scc2c1CCCC2

| bond | radicals formed | bond dissociation enthalpy (kJ/mol) |
| --- | --- | --- |
| C-H | [CH]1CCCc2cscc21 + [H] | 361.5 |
| C-H | [CH]1CCc2cscc2C1 + [H] | 413.8 |
| C-H | [c]1scc2c1CCCC2 + [H] | 491.0 |